**Bond dissociation enthalpy by substituent (calculated, gas phase, 298.15 K, from a machine-learned potential, ±0.6 kcal/mol)**

substituent	molecule	product	bond dissociation enthalpy (kcal/mol)
carbamoyl	C=Cc1ccc(C(N)=O)cc1	C=Cc1c[c]c(C(N)=O)cc1 + [H]	110.8
silyl	C=Cc1ccc([SiH3])cc1	C=Cc1c[c]c([SiH3])cc1 + [H]	111.2
vinyl	C=Cc1ccc(C=C)cc1	C=Cc1[c]cc(C=C)cc1 + [H]	112.1
cyclopropyl	C=Cc1ccc(C2CC2)cc1	C=Cc1c[c]c(C2CC2)cc1 + [H]	112.1
4-aminophenyl	C=Cc1ccc(-c2ccc(N)cc2)cc1	C=Cc1c[c]c(-c2ccc(N)cc2)cc1 + [H]	112.2
methyl	C=Cc1ccc(C)cc1	C=Cc1c[c]c(C)cc1 + [H]	112.5
4-pyridyl	C=Cc1ccc(-c2ccncc2)cc1	C=Cc1c[c]c(-c2ccncc2)cc1 + [H]	112.6
amino	C=Cc1ccc(N)cc1	C=Cc1c[c]c(N)cc1 + [H]	113.0
hydroxymethyl	C=Cc1ccc(CO)cc1	C=Cc1c[c]c(CO)cc1 + [H]	113.4
acetoxy	C=Cc1ccc(OC(C)=O)cc1	C=Cc1c[c]c(OC(C)=O)cc1 + [H]	113.6
methoxycarbonyl	C=Cc1ccc(C(=O)OC)cc1	C=Cc1c[c]c(C(=O)OC)cc1 + [H]	113.6
trifluoromethyl	C=Cc1ccc(C(F)(F)F)cc1	C=Cc1c[c]c(C(F)(F)F)cc1 + [H]	114.2